## Reaction enthalpies from bond strengths, calculated (isolated molecules, 298.15 K, bond dissociation enthalpies in kJ/mol, ±2 kJ/mol)

N#CCNC(=O)c1cccc(C=O)c1 + S → N#CCNC(=O)c1cccc(S)c1 + C=O
Broken: C-C in N#CCNC(=O)c1cccc(C=O)c1 415.0, S-H in S 380.5
Formed: C-S in N#CCNC(=O)c1cccc(S)c1 368.1, C-H in C=O 368.5
ΔH = 795.5 - 736.6 = 58.9 kJ/mol

COC(=O)C1CC1[Si](C)(C)C + Cl → COC(=O)C1C(Cl)C1[Si](C)(C)C + [H][H]
Broken: C-H in COC(=O)C1CC1[Si](C)(C)C 451.8, Cl-H in Cl 431.1
Formed: C-Cl in COC(=O)C1C(Cl)C1[Si](C)(C)C 379.5, H-H in [H][H] 435.4
ΔH = 882.9 - 814.9 = 68.0 kJ/mol

CON1CCOC(N(C)C)C1 + C → CN(C)C + CON1CCOCC1
Broken: N-C in CON1CCOC(N(C)C)C1 341.1, C-H in C 438.0
Formed: N-C in CN(C)C 329.9, C-H in CON1CCOCC1 406.3
ΔH = 779.1 - 736.2 = 42.9 kJ/mol